Bond lengths and angles of CP(C)[C@@H]1CCC[C@H]1NC(=O)Nc1ccncn1, calculated (gas phase, atoms numbered as in the SMILES, hydrogens last):

bond: length (Å)
C1-P2: 1.838
P2-C3: 1.834
P2-C4: 1.849
C4-C5: 1.552
C5-C6: 1.534
C6-C7: 1.527
C7-C8: 1.525
C8-N9: 1.456
N9-C10: 1.340
C10=O11: 1.220
C10-N12: 1.411
N12-C13: 1.369
C13:C14: 1.405
C14:C15: 1.373
C15:N16: 1.346
N16:C17: 1.322
C17:N18: 1.338
C8-C4: 1.548
N18:C13: 1.334
C1-H19: 1.090
C1-H20: 1.092
C1-H21: 1.089
C3-H22: 1.090
C3-H23: 1.088
C3-H24: 1.090
C4-H25: 1.092
C5-H26: 1.093
C5-H27: 1.088
C6-H28: 1.092
C6-H29: 1.088
C7-H30: 1.090
C7-H31: 1.091
C8-H32: 1.090
N9-H33: 1.012
N12-H34: 1.006
C14-H35: 1.080
C15-H36: 1.082
C17-H37: 1.082

angle: value (degrees)
C1-P2-C3: 98.6
C1-P2-C4: 98.8
C3-P2-C4: 100.5
P2-C4-C5: 110.7
P2-C4-C8: 111.1
C5-C4-C8: 105.5
C4-C5-C6: 106.0
C5-C6-C7: 103.0
C6-C7-C8: 103.1
C7-C8-N9: 108.4
C7-C8-C4: 103.9
N9-C8-C4: 111.8
C8-N9-C10: 120.6
N9-C10-O11: 125.3